Calculated conformers of CCO[C@H]1C[C@H](C(=O)O)C[C@H]1/N=C/c1ccccn1 (isolated molecules, atoms numbered as in the SMILES, hydrogens last, machine-learned potential, ±0.1 kcal/mol)

conformer	shape	ΔE (kcal/mol)
1	C1-C2-O3-C4 -178°; C2-O3-C4-C5 170°; C5-C6-C7-O8 -92°; C6-C7-O9-H29 -177°; C10-C11-N12-C13 -135°	0.00
2	C1-C2-O3-C4 -179°; C2-O3-C4-C5 158°; C5-C6-C7-O8 -99°; C6-C7-O9-H29 -177°; C10-C11-N12-C13 -119°	0.56
3	C1-C2-O3-C4 177°; C2-O3-C4-C5 71°; C5-C6-C7-O8 -90°; C6-C7-O9-H29 -176°; C10-C11-N12-C13 -135°	0.60
4	C1-C2-O3-C4 176°; C2-O3-C4-C5 70°; C5-C6-C7-O8 125°; C6-C7-O9-H29 -180°; C10-C11-N12-C13 -139°	1.31
5	C1-C2-O3-C4 -179°; C2-O3-C4-C5 84°; C5-C6-C7-O8 -27°; C6-C7-O9-H29 177°; C10-C11-N12-C13 -125°	1.84